Vibrations (computed, gas phase, harmonic):

CBCB(O)O, C2H8B2O2:

Frequencies (harmonic, cm-1): 18, 61, 76, 164, 301, 385, 443, 519, 545, 605, 645, 749, 800, 808, 932, 956, 1018, 1037, 1040, 1080, 1108, 1240, 1333, 1345, 1426, 1454, 1461, 1480, 2569, 3005, 3049, 3080, 3117, 3125, 3854, 3899
Zero-point energy: 291 kJ/mol
Entropy at 298.15 K (vibrations below 60 cm^-1 counted as 60): 369.8 J/(mol K)
Rotational constants (GHz): 5.722, 2.116, 1.815

CC(C)C/C=C\CN(C)C, C9H19N:

Frequencies (harmonic, cm-1): 20, 51, 66, 93, 164, 207, 229, 252, 265, 270, 289, 358, 364, 378, 405, 420, 440, 533, 590, 710, 846, 876, 906, 930, 946, 978, 984, 1006, 1012, 1055, 1068, 1086, 1123, 1146, 1160, 1194, 1203, 1215, 1255, 1277, 1301, 1308, 1316, 1370, 1374, 1386, 1405, 1420, 1441, 1445, 1469, 1481, 1488, 1492, 1493, 1499, 1504, 1506, 1510, 1514, 1518, 1714, 2928, 2934, 2948, 3011, 3018, 3025, 3028, 3042, 3075, 3076, 3083, 3096, 3102, 3110, 3118, 3124, 3126, 3133, 3157
Zero-point energy: 703 kJ/mol
Entropy at 298.15 K (vibrations below 60 cm^-1 counted as 60): 460.8 J/(mol K)
Rotational constants (GHz): 2.343, 0.583, 0.539

NC(=O)[C@@H]1NC(=O)[C@@H]1C1CC1, C7H10N2O2:

Frequencies (harmonic, cm-1): 65, 82, 93, 119, 150, 224, 289, 352, 366, 403, 446, 510, 542, 555, 609, 696, 737, 763, 801, 813, 843, 882, 933, 954, 989, 1033, 1053, 1070, 1089, 1103, 1122, 1145, 1170, 1194, 1207, 1236, 1281, 1335, 1349, 1369, 1408, 1413, 1474, 1519, 1612, 1772, 1855, 3087, 3100, 3141, 3151, 3172, 3231, 3248, 3597, 3598, 3735
Zero-point energy: 449 kJ/mol
Entropy at 298.15 K (vibrations below 60 cm^-1 counted as 60): 421.4 J/(mol K)
Rotational constants (GHz): 1.587, 1.024, 0.782

O=C[C@@H]1CC[C@@H]2CCCC[C@]2(NO)CC1, C12H21NO2:

Frequencies (harmonic, cm-1): 64, 86, 99, 127, 153, 184, 190, 229, 272, 300, 319, 328, 342, 354, 368, 388, 399, 445, 493, 506, 558, 563, 627, 694, 720, 762, 805, 819, 863, 871, 888, 901, 924, 932, 945, 973, 976, 993, 1015, 1030, 1041, 1065, 1081, 1091, 1111, 1132, 1157, 1166, 1177, 1184, 1210, 1219, 1246, 1276, 1296, 1300, 1319, 1320, 1348, 1350, 1362, 1365, 1371, 1381, 1390, 1391, 1395, 1403, 1408, 1416, 1425, 1482, 1482, 1486, 1490, 1492, 1497, 1502, 1505, 1512, 1779, 2898, 2983, 2992, 3018, 3029, 3031, 3033, 3034, 3035, 3037, 3041, 3066, 3073, 3079, 3082, 3085, 3088, 3090, 3096, 3460, 3839
Zero-point energy: 851 kJ/mol
Entropy at 298.15 K (vibrations below 60 cm^-1 counted as 60): 485.1 J/(mol K)
Rotational constants (GHz): 0.916, 0.465, 0.387

O=C[C@@H]1CC[C@H]2CCCC[C@@]2(NO)CC1, C12H21NO2:

Frequencies (harmonic, cm-1): 53, 76, 109, 123, 157, 184, 213, 233, 244, 275, 292, 330, 348, 359, 377, 388, 406, 448, 469, 504, 515, 568, 631, 703, 717, 772, 806, 817, 865, 874, 887, 905, 919, 929, 947, 956, 1001, 1008, 1018, 1045, 1052, 1070, 1078, 1098, 1099, 1115, 1157, 1169, 1179, 1198, 1204, 1227, 1272, 1277, 1292, 1297, 1302, 1324, 1339, 1340, 1353, 1361, 1367, 1383, 1383, 1387, 1397, 1401, 1407, 1411, 1427, 1481, 1484, 1491, 1492, 1498, 1504, 1506, 1510, 1522, 1778, 2898, 2978, 3013, 3015, 3019, 3024, 3028, 3029, 3032, 3038, 3053, 3060, 3064, 3073, 3077, 3081, 3086, 3095, 3098, 3500, 3840
Zero-point energy: 851 kJ/mol
Entropy at 298.15 K (vibrations below 60 cm^-1 counted as 60): 487.5 J/(mol K)
Rotational constants (GHz): 1.046, 0.402, 0.330

O=C[C@@H]1CC[C@H]2CCCC[C@]2(NO)CC1, C12H21NO2:

Frequencies (harmonic, cm-1): 45, 94, 104, 127, 147, 178, 203, 229, 262, 272, 299, 316, 318, 341, 364, 366, 427, 452, 472, 509, 519, 568, 615, 673, 719, 757, 797, 839, 847, 876, 889, 896, 906, 936, 979, 984, 990, 1009, 1020, 1052, 1058, 1078, 1083, 1108, 1113, 1124, 1145, 1174, 1185, 1205, 1232, 1234, 1242, 1285, 1293, 1302, 1315, 1326, 1334, 1349, 1358, 1370, 1373, 1380, 1386, 1391, 1395, 1402, 1409, 1412, 1431, 1478, 1481, 1488, 1490, 1495, 1497, 1506, 1507, 1517, 1777, 2896, 2996, 3009, 3011, 3015, 3016, 3021, 3023, 3026, 3035, 3048, 3055, 3062, 3068, 3073, 3076, 3080, 3090, 3100, 3489, 3831
Zero-point energy: 850 kJ/mol
Entropy at 298.15 K (vibrations below 60 cm^-1 counted as 60): 487.7 J/(mol K)
Rotational constants (GHz): 1.161, 0.398, 0.339